## Conformers, computed (isolated molecules, atoms numbered as in the SMILES, hydrogens last, ±0.1 kcal/mol)

### CN[C@@H](S)[C@](C)(C(C)=O)N(CC=O)c1cncn1C

{"conformer": "1", "shape": "C1-N2-C3-S4 70°; N2-C3-S4-H25 75°; N2-C3-C5-C6 73°; C3-C5-C7-C8 136°; C3-C5-N10-C11 -63°", "energy_above_the_lowest_kcal_per_mol": 0.00}
{"conformer": "2", "shape": "C1-N2-C3-S4 75°; N2-C3-S4-H25 59°; N2-C3-C5-C6 -59°; C3-C5-C7-C8 116°; C3-C5-N10-C11 158°", "energy_above_the_lowest_kcal_per_mol": 1.37}
{"conformer": "3", "shape": "C1-N2-C3-S4 79°; N2-C3-S4-H25 -76°; N2-C3-C5-C6 -55°; C3-C5-C7-C8 -59°; C3-C5-N10-C11 170°", "energy_above_the_lowest_kcal_per_mol": 1.73}
{"conformer": "4", "shape": "C1-N2-C3-S4 -56°; N2-C3-S4-H25 -94°; N2-C3-C5-C6 38°; C3-C5-C7-C8 177°; C3-C5-N10-C11 79°", "energy_above_the_lowest_kcal_per_mol": 2.81}
{"conformer": "5", "shape": "C1-N2-C3-S4 83°; N2-C3-S4-H25 -142°; N2-C3-C5-C6 -180°; C3-C5-C7-C8 31°; C3-C5-N10-C11 -146°", "energy_above_the_lowest_kcal_per_mol": 4.51}

### COC(CC#N)(Cc1ccncc1)OC

{"conformer": "1", "shape": "C1-O2-C3-C4 -57°; O2-C3-C4-C5 -173°; O2-C3-C7-C8 71°; C3-C7-C8-C9 105°; O2-C3-O14-C15 63°", "energy_above_the_lowest_kcal_per_mol": 0.00}
{"conformer": "2", "shape": "C1-O2-C3-C4 -175°; O2-C3-C4-C5 177°; O2-C3-C7-C8 66°; C3-C7-C8-C9 108°; O2-C3-O14-C15 -61°", "energy_above_the_lowest_kcal_per_mol": 0.01}
{"conformer": "3", "shape": "C1-O2-C3-C4 -178°; O2-C3-C4-C5 -44°; O2-C3-C7-C8 -165°; C3-C7-C8-C9 108°; O2-C3-O14-C15 61°", "energy_above_the_lowest_kcal_per_mol": 1.86}
{"conformer": "4", "shape": "C1-O2-C3-C4 174°; O2-C3-C4-C5 -172°; O2-C3-C7-C8 69°; C3-C7-C8-C9 67°; O2-C3-O14-C15 59°", "energy_above_the_lowest_kcal_per_mol": 2.46}
{"conformer": "5", "shape": "C1-O2-C3-C4 -61°; O2-C3-C4-C5 76°; O2-C3-C7-C8 174°; C3-C7-C8-C9 56°; O2-C3-O14-C15 55°", "energy_above_the_lowest_kcal_per_mol": 2.55}

### CC(=O)Nc1ccc(OC(C)=O)c(C(C)(C)C)c1

{"conformer": "1", "shape": "C1-C2-N4-C5 -178°; C2-N4-C5-C6 178°; C7-C8-O9-C10 -66°; C8-O9-C10-C11 179°; C8-C13-C14-C15 61°", "energy_above_the_lowest_kcal_per_mol": 0.00}
{"conformer": "2", "shape": "C1-C2-N4-C5 -177°; C2-N4-C5-C6 -8°; C7-C8-O9-C10 -67°; C8-O9-C10-C11 179°; C8-C13-C14-C15 -180°", "energy_above_the_lowest_kcal_per_mol": 0.30}
{"conformer": "3", "shape": "C1-C2-N4-C5 177°; C2-N4-C5-C6 0°; C7-C8-O9-C10 -67°; C8-O9-C10-C11 179°; C8-C13-C14-C15 61°", "energy_above_the_lowest_kcal_per_mol": 0.33}